Heats of reaction, calculated (gas phase, 298.15 K, ±0.7 kcal/mol):

reaction	type	ΔH (kcal/mol)	ΔG (kcal/mol)
c1cc2c(s1)NCN2 + ClCl (chlorine) -> ClC1Nc2ccsc2N1 + Cl (hydrogen chloride)	chlorination of a saturated carbon	-40.0	-39.8
c1cc2c(s1)NCN2 + ClCl (chlorine) -> Clc1csc2c1NCN2 + Cl (hydrogen chloride)	chlorination of the aromatic ring	-29.4	-29.0
c1cc2c(s1)NCN2 + O[N+](=O)[O-] (nitric acid) -> O=[N+]([O-])c1csc2c1NCN2 + O (water)	nitration of the aromatic ring with nitric acid	-30.8	-29.4
c1cc2c(s1)NCN2 + ClCl (chlorine) -> Clc1cc2c(s1)NCN2 + Cl (hydrogen chloride)	chlorination of the aromatic ring	-25.5	-25.1
c1cc2c(s1)NCN2 + O[N+](=O)[O-] (nitric acid) -> O=[N+]([O-])c1cc2c(s1)NCN2 + O (water)	nitration of the aromatic ring with nitric acid	-29.6	-28.3
c1cc2c(s1)SCC2 + ClCl (chlorine) -> Clc1cc2c(s1)SCC2 + Cl (hydrogen chloride)	chlorination of the aromatic ring	-25.4	-25.1
c1cc2c(s1)SCC2 + OO (hydrogen peroxide) -> O=S1CCc2ccsc21 + O (water)	oxidation of the sulfur atom with hydrogen peroxide	-50.5	-49.3
c1cc2c(s1)SCC2 + O[N+](=O)[O-] (nitric acid) -> O=[N+]([O-])c1cc2c(s1)SCC2 + O (water)	nitration of the aromatic ring with nitric acid	-27.9	-26.5
c1cc2c(s1)SCC2 + O[N+](=O)[O-] (nitric acid) -> O=[N+]([O-])c1csc2c1CCS2 + O (water)	nitration of the aromatic ring with nitric acid	-29.4	-28.2
c1cc2c(s1)SCC2 + ClCl (chlorine) -> ClC1CSc2sccc21 + Cl (hydrogen chloride)	chlorination of a saturated carbon	-30.0	-29.5
c1cc2c(s1)SCC2 + ClCl (chlorine) -> Clc1csc2c1CCS2 + Cl (hydrogen chloride)	chlorination of the aromatic ring	-28.2	-27.8
c1cc2c(s1)SCC2 + ClCl (chlorine) -> ClC1Cc2ccsc2S1 + Cl (hydrogen chloride)	chlorination of a saturated carbon	-28.7	-28.2
c1cc2c3c(ncc2cn1)OCCC3 + ClCl (chlorine) -> ClC1COc2ncc3cnccc3c2C1 + Cl (hydrogen chloride)	chlorination of a saturated carbon	-29.7	-29.3
c1cc2c3c(ncc2cn1)OCCC3 + O[N+](=O)[O-] (nitric acid) -> O=[N+]([O-])c1cc2c3c(ncc2cn1)OCCC3 + O (water)	nitration of the aromatic ring with nitric acid	-28.6	-27.3
c1cc2c3c(ncc2cn1)OCCC3 + ClCl (chlorine) -> Clc1cc2c3c(ncc2cn1)OCCC3 + Cl (hydrogen chloride)	chlorination of the aromatic ring	-30.4	-30.0
c1cc2c3c(ncc2cn1)OCCC3 + ClCl (chlorine) -> ClC1CCc2c(ncc3cnccc23)O1 + Cl (hydrogen chloride)	chlorination of a saturated carbon	-32.4	-31.6
c1cc2c3c(ncc2cn1)OCCC3 + ClCl (chlorine) -> Clc1nccc2c3c(ncc12)OCCC3 + Cl (hydrogen chloride)	chlorination of the aromatic ring	-30.7	-30.2
c1cc2c3c(ncc2cn1)OCCC3 + O[N+](=O)[O-] (nitric acid) -> O=[N+]([O-])c1nc2c(c3ccncc13)CCCO2 + O (water)	nitration of the aromatic ring with nitric acid	-25.0	-23.9
c1cc2c[nH]nc2cn1 + O[N+](=O)[O-] (nitric acid) -> O=[N+]([O-])c1cncc2n[nH]cc12 + O (water)	nitration of the aromatic ring with nitric acid	-30.0	-28.7
c1cc2c[nH]nc2cn1 + ClCl (chlorine) -> Clc1cc2c[nH]nc2cn1 + Cl (hydrogen chloride)	chlorination of the aromatic ring	-29.8	-29.4
c1cc2c[nH]nc2cn1 + ClCl (chlorine) -> Clc1nccc2c[nH]nc12 + Cl (hydrogen chloride)	chlorination of the aromatic ring	-30.7	-30.2
c1cc2c[nH]nc2cn1 + O[N+](=O)[O-] (nitric acid) -> O=[N+]([O-])c1nccc2c[nH]nc12 + O (water)	nitration of the aromatic ring with nitric acid	-25.2	-24.1